## Bond dissociation enthalpies, computed (isolated molecules, 298.15 K, some bonds left out, machine-learned potential, ±2 kJ/mol)

### COC1SC1N(C)C

bond: radicals formed; bond dissociation enthalpy (kJ/mol)
C-H: [CH2]OC1SC1N(C)C + [H] (hydrogen atom); 409.4
C-H: COC1S[C]1N(C)C + [H] (hydrogen atom); 401.4
C-H: [CH2]N(C)C1SC1OC + [H] (hydrogen atom); 393.5
C-N: COC1[CH]S1 + C[N]C; 346.4
C-N: C[N]C1SC1OC + [CH3] (methyl radical); 337.2

### COc1ccc(C(NOC(C)=O)C(=O)O)cc1

C-H: COc1c[c]c(C(NOC(C)=O)C(=O)O)cc1 + [H] (hydrogen atom); 470.4
C-H: COc1[c]cc(C(NOC(C)=O)C(=O)O)cc1 + [H] (hydrogen atom); 467.4
O-H: COc1ccc(C(NOC(C)=O)C([O])=O)cc1 + [H] (hydrogen atom); 458.2
C-O: COc1ccc(C([C]=O)NOC(C)=O)cc1 + [OH] (hydroxyl radical); 451.8
C-O: C[O] (methoxy radical) + CC(=O)ONC(C(=O)O)c1cc[c]cc1; 423.7
C-H: [CH2]C(=O)ONC(C(=O)O)c1ccc(OC)cc1 + [H] (hydrogen atom); 410.0
C-H: [CH2]Oc1ccc(C(NOC(C)=O)C(=O)O)cc1 + [H] (hydrogen atom); 404.4
C-C: COc1ccc(C(NO[C]=O)C(=O)O)cc1 + [CH3] (methyl radical); 397.1
C-C: COc1cc[c]cc1 + CC(=O)ON[CH]C(=O)O; 375.9
N-H: COc1ccc(C([N]OC(C)=O)C(=O)O)cc1 + [H] (hydrogen atom); 375.2
C-H: COc1ccc([C](NOC(C)=O)C(=O)O)cc1 + [H] (hydrogen atom); 332.3
C-C: COc1ccc([CH]NOC(C)=O)cc1 + O=[C]O; 315.5
C-O: COc1ccc(C(N[O])C(=O)O)cc1 + C[C]=O (acetyl radical); 289.4
C-O: [CH3] (methyl radical) + CC(=O)ONC(C(=O)O)c1ccc([O])cc1; 272.4
N-O: COc1ccc(C([NH])C(=O)O)cc1 + CC([O])=O; 234.3
C-N: COc1ccc([CH]C(=O)O)cc1 + CC(=O)O[NH]; 233.1

### CC(=O)N1CCOC(C)C1

C-H: [CH2]C1CN(C(C)=O)CCO1 + [H] (hydrogen atom); 431.1
C-H: [CH2]C(=O)N1CCOC(C)C1 + [H] (hydrogen atom); 414.8
C-H: CC(=O)N1C[CH]OC(C)C1 + [H] (hydrogen atom); 405.9
C-H: C[C]1CN(C(C)=O)CCO1 + [H] (hydrogen atom); 401.6
C-H: CC(=O)N1[CH]C(C)OCC1 + [H] (hydrogen atom); 389.9
C-H: CC(=O)N1[CH]COC(C)C1 + [H] (hydrogen atom); 389.4
C-N: C[C]=O (acetyl radical) + CC1C[N]CCO1; 379.2
C-C: CC(=O)N1C[CH]OCC1 + [CH3] (methyl radical); 378.4
C-C: [CH3] (methyl radical) + CC1CN([C]=O)CCO1; 361.2

### CS(=O)(=O)C1COC(C2CC2)C1

C-H: CS(=O)(=O)C1COC(C2[CH]C2)C1 + [H] (hydrogen atom); 456.9
C-H: CS(=O)(=O)C1COC([C]2CC2)C1 + [H] (hydrogen atom); 449.1
C-H: [CH2]S(=O)(=O)C1COC(C2CC2)C1 + [H] (hydrogen atom); 436.0
C-H: CS(=O)(=O)[C]1COC(C2CC2)C1 + [H] (hydrogen atom); 410.6
C-H: CS(=O)(=O)C1[CH]C(C2CC2)OC1 + [H] (hydrogen atom); 410.4
C-C: CS(=O)(=O)C1C[CH]OC1 + [CH]1CC1; 399.6
C-H: CS(=O)(=O)C1CO[C](C2CC2)C1 + [H] (hydrogen atom); 385.1
C-H: CS(=O)(=O)C1[CH]OC(C2CC2)C1 + [H] (hydrogen atom); 383.3
C-S: [CH3] (methyl radical) + O=[S](=O)C1COC(C2CC2)C1; 300.0
C-S: C[S](=O)=O + [CH]1COC(C2CC2)C1; 295.9